Conformers, computed (isolated molecules, atoms numbered as in the SMILES, hydrogens last, machine-learned potential, ±0.1 kcal/mol):

NS(=O)(=O)c1cnsc1

{"conformer": "1", "shape": "H10-N1-S2-O3 141°; N1-S2-C5-C6 -73°", "delta_e_kcal_per_mol": 0.00}
{"conformer": "2", "shape": "H10-N1-S2-O3 45°; N1-S2-C5-C6 82°", "delta_e_kcal_per_mol": 0.28}

C=COCB(O)O

{"conformer": "1", "shape": "C1-C2-O3-C4 0°; C2-O3-C4-B5 -179°; O3-C4-B5-O6 -180°; C4-B5-O6-H13 180°; C4-B5-O7-H14 0°", "delta_e_kcal_per_mol": 0.00}
{"conformer": "2", "shape": "C1-C2-O3-C4 -1°; C2-O3-C4-B5 76°; O3-C4-B5-O6 17°; C4-B5-O6-H13 -4°; C4-B5-O7-H14 -177°", "delta_e_kcal_per_mol": 1.71}
{"conformer": "3", "shape": "C1-C2-O3-C4 -164°; C2-O3-C4-B5 78°; O3-C4-B5-O6 -178°; C4-B5-O6-H13 -179°; C4-B5-O7-H14 0°", "delta_e_kcal_per_mol": 3.67}
{"conformer": "4", "shape": "C1-C2-O3-C4 0°; C2-O3-C4-B5 -180°; O3-C4-B5-O6 0°; C4-B5-O6-H13 -180°; C4-B5-O7-H14 -180°", "delta_e_kcal_per_mol": 6.71}
{"conformer": "5", "shape": "C1-C2-O3-C4 3°; C2-O3-C4-B5 69°; O3-C4-B5-O6 28°; C4-B5-O6-H13 -179°; C4-B5-O7-H14 -175°", "delta_e_kcal_per_mol": 6.98}

C=CC/C(=N\O)[S@@](C)=O

{"conformer": "1", "shape": "C1-C2-C3-C4 -120°; C2-C3-C4-N5 -79°; C4-N5-O6-H15 -177°; C3-C4-S7-C8 -86°", "delta_e_kcal_per_mol": 0.00}
{"conformer": "2", "shape": "C1-C2-C3-C4 8°; C2-C3-C4-N5 -80°; C4-N5-O6-H15 -177°; C3-C4-S7-C8 -77°", "delta_e_kcal_per_mol": 0.62}
{"conformer": "3", "shape": "C1-C2-C3-C4 109°; C2-C3-C4-N5 92°; C4-N5-O6-H15 178°; C3-C4-S7-C8 -142°", "delta_e_kcal_per_mol": 0.97}
{"conformer": "4", "shape": "C1-C2-C3-C4 107°; C2-C3-C4-N5 -105°; C4-N5-O6-H15 -178°; C3-C4-S7-C8 -105°", "delta_e_kcal_per_mol": 1.16}
{"conformer": "5", "shape": "C1-C2-C3-C4 -11°; C2-C3-C4-N5 91°; C4-N5-O6-H15 178°; C3-C4-S7-C8 -142°", "delta_e_kcal_per_mol": 1.53}

CS[C@H]1C=C[C@H](c2ccccc2)C=C1

{"conformer": "1", "shape": "C1-S2-C3-C4 -63°; C5-C6-C7-C8 117°", "delta_e_kcal_per_mol": 0.00}
{"conformer": "2", "shape": "C1-S2-C3-C4 75°; C5-C6-C7-C8 118°", "delta_e_kcal_per_mol": 2.64}